## Calculated reaction enthalpies from bond strengths (isolated molecules, 298.15 K, bond dissociation enthalpies in kcal/mol, ±0.5 kcal/mol)

C=CCC(=C=O)CCl + CCl -> C=CCC(=C=O)CC + ClCl
Broken: C-Cl in C=CCC(=C=O)CCl 73.9, C-Cl in CCl 83.6
Formed: C-C in C=CCC(=C=O)CC 78.4, Cl-Cl in ClCl 57.8
ΔH = 157.5 - 136.2 = 21.3 kcal/mol

CC(=O)NC1CC(Br)OC1=O + N -> CC(=O)NN + O=C1CCC(Br)O1
Broken: N-C in CC(=O)NC1CC(Br)OC1=O 91.0, N-H in N 107.2
Formed: N-N in CC(=O)NN 76.7, C-H in O=C1CCC(Br)O1 96.0
ΔH = 198.2 - 172.7 = 25.5 kcal/mol

CC(=O)Oc1ccc2cc(C(C)(C)C)oc2c1 + Cl -> CC(C)(C)c1cc2ccc(OC(=O)CCl)cc2o1 + [H][H]
Broken: C-H in CC(=O)Oc1ccc2cc(C(C)(C)C)oc2c1 98.5, Cl-H in Cl 103.0
Formed: C-Cl in CC(C)(C)c1cc2ccc(OC(=O)CCl)cc2o1 76.2, H-H in [H][H] 104.1
ΔH = 201.5 - 180.3 = 21.2 kcal/mol